**Geometry and vibrations, calculated (isolated molecules, Å, at the energy minimum)**

N#CC/N=C/CO, C4H6N2O

13
C4H6N2O
N 2.9473 -1.8631 -1.0153
C 2.3848 -0.9175 -0.6633
C 1.6755 0.2951 -0.2407
N 0.3847 -0.0485 0.3305
C -0.6438 0.4416 -0.2231
C -1.9969 0.1280 0.3294
O -1.9388 -0.6817 1.4682
H 1.5963 0.9673 -1.1007
H 2.2760 0.7860 0.5244
H -0.5935 1.0887 -1.1036
H -2.5807 -0.3575 -0.4608
H -2.5021 1.0706 0.5628
H -1.0087 -0.9091 1.5921

Harmonic vibrations (cm^-1): 57, 91, 202, 226, 274, 353, 397, 405, 538, 724, 847, 915, 958, 1019, 1072, 1087, 1154, 1254, 1267, 1327, 1358, 1394, 1468, 1484, 1502, 1734, 2305, 3006, 3018, 3035, 3049, 3098, 3735
Zero-point energy: 265 kJ/mol
Entropy at 298.15 K (vibrations below 60 cm^-1 counted as 60): 360.1 J/(mol K)
Rotational constants (GHz): 7.387, 1.183, 1.101

N#CC/N=C\CO, C4H6N2O

13
C4H6N2O
N -1.4222 -0.9917 1.8088
C -1.2031 -1.0783 0.6760
C -0.8623 -1.1302 -0.7498
N 0.5737 -1.0109 -1.0049
C 1.2490 -0.0546 -0.5115
C 0.8523 1.1194 0.3537
O -0.4696 1.5782 0.1655
H -1.1872 -2.0922 -1.1382
H -1.4166 -0.3451 -1.2618
H 2.3126 -0.0791 -0.7463
H 1.5257 1.9392 0.1002
H 1.0475 0.8568 1.3981
H -1.0000 1.2887 0.9103

Harmonic vibrations (cm^-1): 56, 116, 159, 218, 323, 353, 395, 408, 597, 731, 831, 854, 946, 984, 1006, 1041, 1131, 1236, 1265, 1364, 1400, 1405, 1421, 1476, 1483, 1726, 2286, 3024, 3078, 3080, 3098, 3128, 3842
Zero-point energy: 266 kJ/mol
Entropy at 298.15 K (vibrations below 60 cm^-1 counted as 60): 356.5 J/(mol K)
Rotational constants (GHz): 3.559, 2.619, 1.858

COc1cccc(S(=O)(=O)NCCN)c1, C9H14N2O3S

29
C9H14N2O3S
C 3.6058 -1.2310 -0.3612
O 3.3565 -0.0059 0.3064
C 2.1055 0.1827 0.7928
C 1.8893 1.3832 1.4737
C 0.6486 1.6575 2.0272
C -0.4013 0.7508 1.9017
C -0.1747 -0.4278 1.2060
S -1.5250 -1.5368 0.9250
O -0.9639 -2.7457 0.4140
O -2.3565 -1.5155 2.0825
N -2.4096 -0.8753 -0.2689
C -1.8106 -0.6493 -1.5812
C -1.3578 0.7930 -1.7570
N -2.4810 1.6834 -1.4662
C 1.0664 -0.7333 0.6508
H 2.9834 -1.3265 -1.2523
H 3.4275 -2.0809 0.2986
H 4.6509 -1.2056 -0.6488
H 2.7120 2.0772 1.5683
H 0.4992 2.5821 2.5664
H -1.3696 0.9461 2.3386
H -2.9464 -0.0772 0.0526
H -0.9816 -1.3433 -1.7098
H -2.5585 -0.8962 -2.3369
H -0.5627 1.0139 -1.0454
H -0.9459 0.9151 -2.7638
H -2.1612 2.6284 -1.3112
H -3.1273 1.7133 -2.2437
H 1.1887 -1.6763 0.1417

Harmonic vibrations (cm^-1): 29, 41, 58, 96, 110, 137, 166, 209, 219, 237, 261, 270, 288, 316, 363, 389, 445, 457, 470, 520, 528, 570, 586, 619, 659, 701, 710, 796, 807, 853, 891, 896, 911, 916, 987, 996, 1007, 1010, 1078, 1096, 1100, 1126, 1142, 1177, 1182, 1196, 1204, 1216, 1273, 1291, 1308, 1335, 1356, 1383, 1397, 1426, 1454, 1461, 1485, 1505, 1508, 1511, 1516, 1522, 1629, 1645, 1662, 3009, 3026, 3046, 3096, 3097, 3117, 3164, 3192, 3207, 3214, 3230, 3514, 3527, 3603
Zero-point energy: 621 kJ/mol
Entropy at 298.15 K (vibrations below 60 cm^-1 counted as 60): 512.0 J/(mol K)
Rotational constants (GHz): 0.707, 0.398, 0.368

O=C[C@H](/C=C\c1ccco1)CF, C9H9FO2

21
C9H9FO2
O -1.8816 -2.6167 1.1641
C -1.3062 -1.6080 0.8347
C -0.0065 -1.5977 0.0526
C -0.2158 -0.8260 -1.2218
C -0.1806 0.5056 -1.3822
C 0.0929 1.5299 -0.4027
C 0.2261 2.8796 -0.5492
C 0.4804 3.4105 0.7511
C 0.4807 2.3498 1.5938
O 0.2464 1.1945 0.9144
C 0.4505 -3.0139 -0.2171
F 1.6745 -2.9787 -0.8705
H -1.7112 -0.6116 1.0744
H 0.7317 -1.0857 0.6733
H -0.4489 -1.4255 -2.0935
H -0.3675 0.9009 -2.3723
H 0.1530 3.4188 -1.4770
H 0.6403 4.4381 1.0228
H 0.6239 2.2485 2.6533
H -0.2568 -3.5409 -0.8561
H 0.5747 -3.5715 0.7079

Harmonic vibrations (cm^-1): 36, 51, 80, 110, 122, 164, 193, 236, 291, 345, 427, 495, 602, 605, 652, 690, 743, 749, 763, 827, 846, 884, 900, 921, 942, 983, 1034, 1046, 1072, 1100, 1114, 1155, 1184, 1228, 1243, 1265, 1280, 1312, 1331, 1408, 1422, 1428, 1434, 1519, 1531, 1602, 1698, 1767, 2968, 3068, 3077, 3137, 3162, 3185, 3259, 3270, 3293
Zero-point energy: 426 kJ/mol
Entropy at 298.15 K (vibrations below 60 cm^-1 counted as 60): 444.7 J/(mol K)
Rotational constants (GHz): 1.676, 0.517, 0.462